# Interaction energies (calculated, gas phase, molecules kept rigid in the shapes that they have in contact, zero with the same shapes far apart, ±0.004 eV)

## fluorobenzene (Fc1ccccc1) and carbon dioxide (O=C=O), C···C

| distance (Å) | energy (eV) |
| --- | --- |
| 2.86 | -0.036 |
| 3.06 | -0.091 |
| 3.26 | -0.103 |
| 3.46 | -0.096 |
| 3.66 | -0.083 |
| 3.96 | -0.063 |
| 4.26 | -0.046 |
| 4.76 | -0.027 |
| 5.26 | -0.016 |
| 6.26 | -0.007 |
| 7.26 | -0.003 |
| 9.26 | -0.001 |

## formate (O=C[O-]) and uracil (O=c1cc[nH]c(=O)[nH]1), O···H

| distance (Å) | energy (eV) |
| --- | --- |
| 1.19 | -1.015 |
| 1.39 | -1.623 |
| 1.59 | -1.753 |
| 1.79 | -1.682 |
| 1.99 | -1.536 |
| 2.29 | -1.294 |
| 2.59 | -1.079 |
| 3.09 | -0.810 |
| 3.59 | -0.626 |
| 4.59 | -0.401 |
| 5.59 | -0.269 |
| 7.59 | -0.152 |

## C[S@@](=O)CS and hydrogen bromide (Br), O···Br

| distance (Å) | energy (eV) |
| --- | --- |
| 2.79 | -0.152 |
| 2.99 | -0.325 |
| 3.19 | -0.362 |
| 3.39 | -0.341 |
| 3.59 | -0.297 |
| 3.89 | -0.226 |
| 4.19 | -0.167 |
| 4.69 | -0.099 |
| 5.19 | -0.060 |
| 6.19 | -0.024 |
| 7.19 | -0.011 |
| 9.19 | -0.004 |

## C#CC[C@@H](C)Br and ethanol (CCO), Br···O

| distance (Å) | energy (eV) |
| --- | --- |
| 3.47 | -0.122 |
| 3.67 | -0.181 |
| 3.87 | -0.195 |
| 4.07 | -0.186 |
| 4.27 | -0.165 |
| 4.57 | -0.129 |
| 4.87 | -0.095 |
| 5.37 | -0.054 |
| 5.87 | -0.029 |
| 6.87 | -0.009 |
| 7.87 | -0.004 |
| 9.87 | -0.002 |

## Nc1cnc[nH]1 and hydrogen sulfide (S), N···S

| distance (Å) | energy (eV) |
| --- | --- |
| 3.03 | -0.102 |
| 3.23 | -0.193 |
| 3.43 | -0.214 |
| 3.63 | -0.203 |
| 3.83 | -0.179 |
| 4.13 | -0.138 |
| 4.43 | -0.104 |
| 4.93 | -0.065 |
| 5.43 | -0.041 |
| 6.43 | -0.019 |
| 7.43 | -0.010 |
| 9.43 | -0.004 |

## C=CCCS and bromomethane (CBr), S···Br

| distance (Å) | energy (eV) |
| --- | --- |
| 3.64 | -0.084 |
| 3.84 | -0.124 |
| 4.04 | -0.133 |
| 4.24 | -0.127 |
| 4.44 | -0.115 |
| 4.74 | -0.092 |
| 5.04 | -0.072 |
| 5.54 | -0.046 |
| 6.04 | -0.029 |
| 7.04 | -0.011 |
| 8.04 | -0.005 |
| 10.04 | -0.002 |